**Computed reaction thermochemistry (isolated molecules, 298.15 K, machine-learned potential, ±0.9 kcal/mol)**

reaction	heat of reaction (kcal/mol)	ΔG (kcal/mol)
COCC(=O)Nc1cccc(C2CC2)c1 + O[N+](=O)[O-] → COCC(=O)Nc1ccc([N+](=O)[O-])c(C2CC2)c1 + O	-28.3	-26.7
COCC(=O)Nc1cccc(CN)c1 + O[N+](=O)[O-] → COCC(=O)Nc1cccc(CN)c1[N+](=O)[O-] + O	-27.1	-24.8
COCC(=O)Nc1cccc(CO)c1 + O[N+](=O)[O-] → COCC(=O)Nc1ccc([N+](=O)[O-])c(CO)c1 + O	-30.6	-28.0
COCC(=O)Nc1cccc(F)c1 + ClCl → COCC(=O)Nc1cc(F)ccc1Cl + Cl	-29.2	-28.5